Heats of reaction (computed, isolated molecules, 298.15 K, ±0.8 kcal/mol)

| reaction | type | reaction enthalpy (kcal/mol) | Gibbs energy of reaction (kcal/mol) |
| --- | --- | --- | --- |
| CC(=O)Nc1ccnc(OC(C)=O)n1 + chlorine (ClCl) ⇌ CC(=O)Nc1nc(OC(C)=O)ncc1Cl + hydrogen chloride (Cl) | chlorination of the aromatic ring | -24.5 | -23.3 |
| CC(=O)Nc1ccnc(OC(C)=O)n1 + nitric acid (O[N+](=O)[O-]) ⇌ CC(=O)Nc1cc([N+](=O)[O-])nc(OC(C)=O)n1 + water (O) | nitration of the aromatic ring with nitric acid | -25.4 | -23.9 |
| CC(=O)Nc1ccnc(OC(C)=O)n1 + water (O) ⇌ acetic acid (CC(=O)O) + CC(=O)Oc1nccc(N)n1 | hydrolysis of the C(=O)-N bond | -0.2 | -1.8 |
| CC(=O)Nc1ccnc(OC(C)=O)n1 + chlorine (ClCl) ⇌ CC(=O)Nc1cc(Cl)nc(OC(C)=O)n1 + hydrogen chloride (Cl) | chlorination of the aromatic ring | -30.0 | -29.4 |
| CC(=O)Nc1ccnc(OC(C)=O)n1 + water (O) ⇌ CC(=O)Nc1ccnc(O)n1 + acetic acid (CC(=O)O) | hydrolysis of the C(=O)-O bond | -7.9 | -9.0 |
| CC(=O)Nc1ccnc(OC(C)=O)n1 + chlorine (ClCl) ⇌ CC(=O)Nc1ccnc(OC(=O)CCl)n1 + hydrogen chloride (Cl) | chlorination of a saturated carbon | -22.5 | -21.6 |
| CC(=O)Nc1ccnc(OC(C)=O)n1 + methane (C) ⇌ ethane (CC) + CC(=O)Oc1nccc(NC=O)n1 | exchange of groups with methane | 9.4 | 9.3 |
| CC(=O)Nc1ccnc(OC(C)=O)n1 + chlorine (ClCl) ⇌ CC(=O)Oc1nccc(NC(=O)CCl)n1 + hydrogen chloride (Cl) | chlorination of a saturated carbon | -25.5 | -24.4 |
| CC(=O)Nc1ccnc(S(C)(=O)=O)n1 + chlorine (ClCl) ⇌ CC(=O)Nc1nc(S(C)(=O)=O)ncc1Cl + hydrogen chloride (Cl) | chlorination of the aromatic ring | -24.4 | -23.2 |
| CC(=O)Nc1ccnc(S(C)(=O)=O)n1 + chlorine (ClCl) ⇌ CC(=O)Nc1cc(Cl)nc(S(C)(=O)=O)n1 + hydrogen chloride (Cl) | chlorination of the aromatic ring | -29.6 | -29.1 |
| CC(=O)Nc1ccnc(S(C)(=O)=O)n1 + nitric acid (O[N+](=O)[O-]) ⇌ CC(=O)Nc1nc(S(C)(=O)=O)ncc1[N+](=O)[O-] + water (O) | nitration of the aromatic ring with nitric acid | -21.3 | -19.1 |
| CC(=O)Nc1ccnc(S(C)(=O)=O)n1 + nitric acid (O[N+](=O)[O-]) ⇌ CC(=O)Nc1cc([N+](=O)[O-])nc(S(C)(=O)=O)n1 + water (O) | nitration of the aromatic ring with nitric acid | -24.8 | -23.4 |
| CC(=O)Nc1ccnc(S(C)(=O)=O)n1 + chlorine (ClCl) ⇌ CC(=O)Nc1ccnc(S(=O)(=O)CCl)n1 + hydrogen chloride (Cl) | chlorination of a saturated carbon | -22.5 | -21.7 |
| CC(=O)Nc1ccnc(S(C)(=O)=O)n1 + methane (C) ⇌ ethane (CC) + CS(=O)(=O)c1nccc(NC=O)n1 | exchange of groups with methane | 9.8 | 9.6 |
| CC(=O)Nc1ccnc(S(C)(=O)=O)n1 + water (O) ⇌ acetic acid (CC(=O)O) + CS(=O)(=O)c1nccc(N)n1 | hydrolysis of the C(=O)-N bond | -0.3 | -1.9 |
| CC(=O)Nc1ccnc(S(C)(=O)=O)n1 + chlorine (ClCl) ⇌ CS(=O)(=O)c1nccc(NC(=O)CCl)n1 + hydrogen chloride (Cl) | chlorination of a saturated carbon | -25.0 | -23.9 |